Calculated reaction energies (isolated molecules, 298.15 K, from a machine-learned potential, ±3 kJ/mol):

reaction                                                                               type                                                                  ΔH (kJ/mol)  Gibbs energy of reaction (kJ/mol)  log10 K
CS(=O)(=O)C1(Cl)CC(C#N)CCC1=O + Cl ⇌ CS(=O)(=O)C1CC(C#N)CCC1=O + ClCl                  reverse of the chlorination of a saturated carbon                     102          98                                 -17.2
C#N + CC1CCC(=O)C(S(C)(=O)=O)C1 ⇌ CS(=O)(=O)C1CC(C#N)CCC1=O + C                        reverse of the exchange of groups with methane                        -30          -28                                5.0
CS(=O)(=O)C1CC(C#N)CCC1(O)C#N ⇌ CS(=O)(=O)C1CC(C#N)CCC1=O + C#N                        reverse of the addition of hydrogen cyanide to the carbonyl group     61           10                                 -1.7
COC1(O)CCC(C#N)CC1S(C)(=O)=O ⇌ CS(=O)(=O)C1CC(C#N)CCC1=O + CO                          reverse of the addition of methanol to the carbonyl group             60           1                                  -0.3
CS(=O)(=O)C1CC(C#N)CCC1O ⇌ CS(=O)(=O)C1CC(C#N)CCC1=O + [H][H]                          reverse of the hydrogenation of the C=O bond                          75           36                                 -6.2
CN=C1CCC(C#N)CC1S(C)(=O)=O + O ⇌ CS(=O)(=O)C1CC(C#N)CCC1=O + CN                        reverse of the imine formation with methylamine                       13           8                                  -1.4
CS(=O)(=O)C1CC(C#N)CCC1(O)O ⇌ CS(=O)(=O)C1CC(C#N)CCC1=O + O                            reverse of the hydration of the carbonyl group                        51           -2                                 0.4
CS(=O)(=O)C1CC(C#N)CCC1=NO + O ⇌ CS(=O)(=O)C1CC(C#N)CCC1=O + NO                        reverse of the oxime formation                                        54           47                                 -8.2
COC(=O)C1CCCC(C(=O)O)N1 + O ⇌ COC(=O)C1CCCC(C=O)N1 + OO                                reverse of the oxidation of the C(=O)-H group with hydrogen peroxide  369          363                                -63.6
C=O + COC(=O)C1CCCC(C)N1 ⇌ COC(=O)C1CCCC(C=O)N1 + C                                    reverse of the exchange of groups with methane                        -35          -31                                5.4
COC(=O)C1CCC(Cl)C(C=O)N1 + Cl ⇌ COC(=O)C1CCCC(C=O)N1 + ClCl                            reverse of the chlorination of a saturated carbon                     128          126                                -22.1
COC(=O)C1NC(C=O)CCC1Cl + Cl ⇌ COC(=O)C1CCCC(C=O)N1 + ClCl                              reverse of the chlorination of a saturated carbon                     126          125                                -21.8
COC(=O)C1CCCC(C(O)O)N1 ⇌ COC(=O)C1CCCC(C=O)N1 + O                                      reverse of the hydration of the carbonyl group                        46           -3                                 0.5
CO + O=CC1CCCC(C(=O)O)N1 ⇌ COC(=O)C1CCCC(C=O)N1 + O                                    reverse of the hydrolysis of the C(=O)-O bond                         -19          -15                                2.6
COC(=O)C1CCCC(C(O)OC)N1 ⇌ COC(=O)C1CCCC(C=O)N1 + CO                                    reverse of the addition of methanol to the carbonyl group             58           5                                  -0.9
COC(=O)C1CCCC(CO)N1 ⇌ COC(=O)C1CCCC(C=O)N1 + [H][H]                                    reverse of the hydrogenation of the C=O bond                          83           46                                 -8.1
CSCC(=O)c1cc(N)ccc1Cl + Cl ⇌ CSCC(=O)c1cccc(N)c1 + ClCl                                reverse of the chlorination of the aromatic ring                      106          104                                -18.2
CSCC=O + Cc1cccc(N)c1 ⇌ CSCC(=O)c1cccc(N)c1 + C                                        reverse of the exchange of groups with methane                        -43          -29                                5.1
CSC(Cl)C(=O)c1cccc(N)c1 + Cl ⇌ CSCC(=O)c1cccc(N)c1 + ClCl                              reverse of the chlorination of a saturated carbon                     109          105                                -18.4
CS(=O)CC(=O)c1cccc(N)c1 + O ⇌ CSCC(=O)c1cccc(N)c1 + OO                                 reverse of the oxidation of the sulfur atom with hydrogen peroxide    218          210                                -36.7
CSCC(O)(C#N)c1cccc(N)c1 ⇌ CSCC(=O)c1cccc(N)c1 + C#N                                    reverse of the addition of hydrogen cyanide to the carbonyl group     40           -8                                 1.4
CSCC(=O)c1cc(N)cc(Cl)c1 + Cl ⇌ CSCC(=O)c1cccc(N)c1 + ClCl                              reverse of the chlorination of the aromatic ring                      122          120                                -21.0
CSCC(=NO)c1cccc(N)c1 + O ⇌ CSCC(=O)c1cccc(N)c1 + NO                                    reverse of the oxime formation                                        41           32                                 -5.7
CCSC + Nc1cccc(C=O)c1 ⇌ CSCC(=O)c1cccc(N)c1 + C                                        reverse of the exchange of groups with methane                        -34          -23                                4.0
Nc1ccc(CC(Cl)c2ccc(F)cc2)cc1 ⇌ Nc1ccc(C=Cc2ccc(F)cc2)cc1 + Cl                          reverse of the addition of hydrogen chloride to the C=C bond          43           -4                                 0.7
Nc1ccc(C(Br)C(Br)c2ccc(F)cc2)cc1 ⇌ Nc1ccc(C=Cc2ccc(F)cc2)cc1 + BrBr                    reverse of the addition of bromine to the C=C bond                    95           43                                 -7.6
Nc1ccc(C(Br)Cc2ccc(F)cc2)cc1 ⇌ Nc1ccc(C=Cc2ccc(F)cc2)cc1 + Br                          reverse of the addition of hydrogen bromide to the C=C bond           54           7                                  -1.2
Nc1ccc(C=Cc2ccc(F)cc2[N+](=O)[O-])cc1 + O ⇌ Nc1ccc(C=Cc2ccc(F)cc2)cc1 + O[N+](=O)[O-]  reverse of the nitration of the aromatic ring with nitric acid        109          102                                -17.8
Nc1ccc(CCc2ccc(F)cc2)cc1 ⇌ Nc1ccc(C=Cc2ccc(F)cc2)cc1 + [H][H]                          reverse of the hydrogenation of the C=C bond                          100          62                                 -10.9
Nc1ccc(C2CC=CCC2c2ccc(F)cc2)cc1 ⇌ Nc1ccc(C=Cc2ccc(F)cc2)cc1 + C=CC=C                   reverse of the Diels-Alder reaction with 1,3-butadiene                144          80                                 -14.0
Nc1ccc(C=Cc2ccc(F)cc2)c(Cl)c1 + Cl ⇌ Nc1ccc(C=Cc2ccc(F)cc2)cc1 + ClCl                  reverse of the chlorination of the aromatic ring                      122          119                                -20.8
Nc1ccc(C=Cc2ccc(F)c(Cl)c2)cc1 + Cl ⇌ Nc1ccc(C=Cc2ccc(F)cc2)cc1 + ClCl                  reverse of the chlorination of the aromatic ring                      113          110                                -19.3
CCC(C)(C=O)SC ⇌ CSC1(C=O)CCC1 + [H][H]                                                 reverse of the opening of the four-membered ring with hydrogen        145          111                                -19.5
CSC1(CO)CCC1 ⇌ CSC1(C=O)CCC1 + [H][H]                                                  reverse of the hydrogenation of the C=O bond                          74           35                                 -6.1
CS(=O)C1(C=O)CCC1 + O ⇌ CSC1(C=O)CCC1 + OO                                             reverse of the oxidation of the sulfur atom with hydrogen peroxide    212          206                                -36.1
CCCC(C=O)SC ⇌ CSC1(C=O)CCC1 + [H][H]                                                   reverse of the opening of the four-membered ring with hydrogen        134          104                                -18.3
COC(O)C1(SC)CCC1 ⇌ CSC1(C=O)CCC1 + CO                                                  reverse of the addition of methanol to the carbonyl group             53           -3                                 0.5
CSC1(C(O)C#N)CCC1 ⇌ CSC1(C=O)CCC1 + C#N                                                reverse of the addition of hydrogen cyanide to the carbonyl group     58           8                                  -1.4
CSC1(C=NO)CCC1 + O ⇌ CSC1(C=O)CCC1 + NO                                                reverse of the oxime formation                                        51           44                                 -7.7
CSC1(C(O)O)CCC1 ⇌ CSC1(C=O)CCC1 + O                                                    reverse of the hydration of the carbonyl group                        32           -20                                3.4
COC(C)(O)CNC(=O)NCCc1ccccc1 ⇌ CC(=O)CNC(=O)NCCc1ccccc1 + CO                            reverse of the addition of methanol to the carbonyl group             29           -27                                4.7
CC(O)(C#N)CNC(=O)NCCc1ccccc1 ⇌ CC(=O)CNC(=O)NCCc1ccccc1 + C#N                          reverse of the addition of hydrogen cyanide to the carbonyl group     52           1                                  -0.2
CC(=O)CN + O=C(O)NCCc1ccccc1 ⇌ CC(=O)CNC(=O)NCCc1ccccc1 + O                            reverse of the hydrolysis of the C(=O)-N bond                         -20          -9                                 1.6
CC(=O)CNC(=O)NC(Cl)Cc1ccccc1 + Cl ⇌ CC(=O)CNC(=O)NCCc1ccccc1 + ClCl                    reverse of the chlorination of a saturated carbon                     129          128                                -22.5
CC + O=CCNC(=O)NCCc1ccccc1 ⇌ CC(=O)CNC(=O)NCCc1ccccc1 + C                              reverse of the exchange of groups with methane                        -48          -46                                8.0
CC(=O)CNC(=O)NCCc1cccc(Cl)c1 + Cl ⇌ CC(=O)CNC(=O)NCCc1ccccc1 + ClCl                    reverse of the chlorination of the aromatic ring                      123          120                                -21.1
CC(O)(O)CNC(=O)NCCc1ccccc1 ⇌ CC(=O)CNC(=O)NCCc1ccccc1 + O                              reverse of the hydration of the carbonyl group                        29           -24                                4.2
CC=O + CCNC(=O)NCCc1ccccc1 ⇌ CC(=O)CNC(=O)NCCc1ccccc1 + C                              reverse of the exchange of groups with methane                        -45          -36                                6.3